# Electron affinities of radicals, calculated (isolated molecules, 298.15 K, ±0.5 kcal/mol)

radical: anion, electron affinity (kcal/mol)
NCC[N]C(=O)c1cccc(-c2ccccc2)c1: NCC[N-]C(=O)c1cccc(-c2ccccc2)c1, 71.9
CCP(C)[N]c1nnns1: CCP(C)[N-]c1nnns1, 67.1
[CH2]C(=O)CCCC(Br)B(O)O: [CH2-]C(=O)CCCC(Br)B(O)O, 59.3
CC(=O)[CH]CCC(Br)B(O)O: CC(=O)[CH-]CCC(Br)B(O)O, 51.1
CC(=O)CCCC(Br)B([O])O: CC(=O)CCCC(Br)B([O-])O, 84.5
[O]c1ccoc1: [O-]c1ccoc1, 40.8